## Bond lengths and angles (computed, gas phase, atoms numbered as in the SMILES, hydrogens last)

### C/[N+]([O-])=C\S(C)(=O)=O

bond,length (Å)
C1-N2,1.480
N2-O3,1.256
N2=C4,1.317
C4-S5,1.746
S5-C6,1.765
S5=O7,1.429
S5=O8,1.432

angle,value (degrees)
C1-N2-O3,115.1
C1-N2-C4,123.1
O3-N2-C4,121.7
N2-C4-S5,125.9
C4-S5-C6,104.7
C4-S5-O7,104.9
C4-S5-O8,109.9
C6-S5-O7,107.7
C6-S5-O8,107.6
O7-S5-O8,121.0

### C/[N+]([O-])=C\[N+](=O)[O-]

bond,length (Å)
C1-N2,1.480
N2-O3,1.257
N2=C4,1.316
C4-N5,1.423
N5=O6,1.228
N5-O7,1.226

angle,value (degrees)
C1-N2-O3,115.6
C1-N2-C4,124.9
O3-N2-C4,119.6
N2-C4-N5,124.6
C4-N5-O6,120.6
C4-N5-O7,114.5
O6-N5-O7,125.0

### C/[N+]([O-])=C\[Si](C)(C)C

bond,length (Å)
C1-N2,1.469
N2-O3,1.267
N2=C4,1.315
C4-Si5,1.868
Si5-C6,1.869
Si5-C7,1.869
Si5-C8,1.864

angle,value (degrees)
C1-N2-O3,113.4
C1-N2-C4,121.7
O3-N2-C4,124.8
N2-C4-Si5,129.0
C4-Si5-C6,111.5
C4-Si5-C7,111.8
C4-Si5-C8,104.3
C6-Si5-C7,109.9
C6-Si5-C8,109.6
C7-Si5-C8,109.6